## Bonds broken and formed, computed (gas phase, 298.15 K, bond dissociation enthalpies in kcal/mol, ±0.6 kcal/mol)

CC(C)COC(=O)c1cccc(N)c1 + CCl → COC(=O)c1cccc(N)c1 + CC(C)CCl; broken O-C in CC(C)COC(=O)c1cccc(N)c1 89.9, C-Cl in CCl 83.6; formed O-C in COC(=O)c1cccc(N)c1 87.2, C-Cl in CC(C)CCl 85.5; ΔH 173.5 - 172.7 = 0.8 kcal/mol

C#Cc1nccc(OC)n1 + S → C#CS + COc1ccncn1; broken C-C in C#Cc1nccc(OC)n1 132.8, S-H in S 90.9; formed C-S in C#CS 107.5, C-H in COc1ccncn1 108.5; ΔH 223.7 - 216.0 = 7.7 kcal/mol